## Conformers of CCC[C@H](O)N(C)C, calculated (isolated molecules, atoms numbered as in the SMILES, hydrogens last, ±0.1 kcal/mol)

conformer: shape, relative energy (kcal/mol)
1: C1-C2-C3-C4 -178°; C2-C3-C4-O5 -65°; C3-C4-O5-H17 -173°; C3-C4-N6-C7 -77°, 0.00
2: C1-C2-C3-C4 -180°; C2-C3-C4-O5 -69°; C3-C4-O5-H17 165°; C3-C4-N6-C7 59°, 0.29
3: C1-C2-C3-C4 176°; C2-C3-C4-O5 -177°; C3-C4-O5-H17 -45°; C3-C4-N6-C7 63°, 0.33
4: C1-C2-C3-C4 -63°; C2-C3-C4-O5 -62°; C3-C4-O5-H17 -172°; C3-C4-N6-C7 50°, 0.60
5: C1-C2-C3-C4 180°; C2-C3-C4-O5 -54°; C3-C4-O5-H17 -74°; C3-C4-N6-C7 -172°, 1.01